Reaction enthalpies from bond strengths, computed (isolated molecules, 298.15 K, bond dissociation enthalpies in kcal/mol, from a machine-learned potential, ±0.5 kcal/mol):

CC(C)CC=CCC(N)=O + hydrogen bromide (Br) -> CC(C)CBr + C=CCC(N)=O; broken C-C in CC(C)CC=CCC(N)=O 102.2, Br-H in hydrogen bromide (Br) 87.2; formed C-Br in CC(C)CBr 71.8, C-H in C=CCC(N)=O 110.8; ΔH 189.4 - 182.6 = 6.8 kcal/mol

CC(C)CC=CCC1CC1 + hydrogen sulfide (S) -> SC=CCC1CC1 + isobutane (CC(C)C); broken C-C in CC(C)CC=CCC1CC1 101.3, S-H in hydrogen sulfide (S) 90.9; formed C-S in SC=CCC1CC1 86.8, C-H in isobutane (CC(C)C) 101.8; ΔH 192.2 - 188.6 = 3.6 kcal/mol